**Tautomers, calculated (gas phase, 298.15 K, from a machine-learned potential, ±0.5 kcal/mol)**

| tautomer A | tautomer B | ΔH (A to B) (kcal/mol) | ΔG (A to B) (kcal/mol) |
| --- | --- | --- | --- |
| CN(C)CN(C)C(=O)C=CO | CN(C)CN(C)C(=O)CC=O | 4.0 | 3.0 |
| CN(C)CN(C)C(O)=CC=O | CN(C)CN(C)C(=O)CC=O | -0.8 | -1.8 |
| CN(C)CN(C)C(O)=CCN | CN(C)CN(C)C(=O)CCN | -20.3 | -21.3 |
| CN(C)CN(C)C(O)=CCO | CN(C)CN(C)C(=O)CCO | -22.4 | -23.1 |
| CN(C)CN(C)C(O)=CCc1ccccc1 | CN(C)CN(C)C(=O)CCc1ccccc1 | -24.9 | -25.0 |